## Tautomeric equilibria (computed, gas phase, 298.15 K, from a machine-learned potential, ±0.02 eV)

| tautomer A | tautomer B | ΔH (A to B) (eV) | ΔG (A to B) (eV) | B at equilibrium (%) |
| --- | --- | --- | --- | --- |
| COc1ccc2c(c1)OC(=O)C2 | COc1ccc2cc(O)oc2c1 | 0.645 | 0.634 | <1 |